Computed enthalpies of homolysis of C#CC1CCNCN1 (isolated molecules, 298.15 K, some bonds left out, ±0.5 kcal/mol):

bond: radicals formed; enthalpy of homolysis (kcal/mol)
C-H: [C]#CC1CCNCN1 + [H] (hydrogen atom); 131.6
C-C: [C]#C + [CH]1CCNCN1; 116.4
C-H: C#CC1[CH]CNCN1 + [H] (hydrogen atom); 101.2
N-H: C#CC1CCNC[N]1 + [H] (hydrogen atom); 97.0
N-H: C#CC1CC[N]CN1 + [H] (hydrogen atom); 96.3
C-H: C#CC1CCN[CH]N1 + [H] (hydrogen atom); 90.7
C-H: C#C[C]1CCNCN1 + [H] (hydrogen atom); 80.6